**Isomers of C19H26N2O2, calculated (isolated molecules, 298.15 K, ±0.3 kcal/mol)**

isomer,relative enthalpy (kcal/mol)
C=Cc1ccnc2c1[C@H](C(=O)[C@@]1(C(C)(C)C)CCN[C@H]1C)CO2,0.0
C=Cc1ccnc2c1[C@H](C(=O)[C@]1(C(C)(C)C)CCN[C@@H]1C)CO2,1.8
C=Cc1ccnc2c1[C@H](C(=O)[C@@]1(C(C)(C)C)CCN[C@@H]1C)CO2,2.7
C=Cc1ccnc2c1[C@H](C(=O)[C@]1(C(C)(C)C)CCN[C@H]1C)CO2,3.2